**Vibrations of C=CCOC(=O)Cc1ccc(F)cc1, C11H11FO2, computed (gas phase, harmonic)**

Frequencies (harmonic, cm-1): 10, 20, 36, 72, 86, 112, 179, 249, 292, 347, 352, 388, 421, 425, 460, 480, 523, 612, 645, 694, 711, 744, 814, 830, 841, 858, 887, 946, 953, 956, 964, 977, 994, 1025, 1036, 1043, 1111, 1154, 1178, 1195, 1225, 1266, 1280, 1309, 1318, 1320, 1331, 1347, 1397, 1451, 1464, 1484, 1494, 1552, 1646, 1660, 1696, 1791, 3081, 3084, 3144, 3146, 3146, 3182, 3189, 3189, 3217, 3218, 3241
Zero-point energy: 517.3 kJ/mol
Entropy at 298.15 K (vibrations below 60 cm^-1 counted as 60): 481.2 J/(mol K)
Rotational constants (GHz): 1.084, 0.382, 0.329